Conformers (computed, isolated molecules, atoms numbered as in the SMILES, hydrogens last, from a machine-learned potential, ±0.004 eV)

C[C@@H](C=O)P(C)C

{"conformer": "1", "shape": "C1-C2-C3-O4 27°; C1-C2-P5-C6 -169°", "energy_above_the_lowest_ev": 0.000}
{"conformer": "2", "shape": "C1-C2-C3-O4 -142°; C1-C2-P5-C6 168°", "energy_above_the_lowest_ev": 0.025}
{"conformer": "3", "shape": "C1-C2-C3-O4 11°; C1-C2-P5-C6 70°", "energy_above_the_lowest_ev": 0.055}
{"conformer": "4", "shape": "C1-C2-C3-O4 125°; C1-C2-P5-C6 -74°", "energy_above_the_lowest_ev": 0.133}
{"conformer": "5", "shape": "C1-C2-C3-O4 -126°; C1-C2-P5-C6 -37°", "energy_above_the_lowest_ev": 0.136}

C[C@@H](C=O)c1ccc(Cl)cc1

{"conformer": "1", "shape": "C1-C2-C3-O4 4°; C1-C2-C5-C6 114°", "energy_above_the_lowest_ev": 0.000}
{"conformer": "2", "shape": "C1-C2-C3-O4 -120°; C1-C2-C5-C6 156°", "energy_above_the_lowest_ev": 0.041}

C[C@@H](C=O)c1ccc(N)cc1

{"conformer": "1", "shape": "C1-C2-C3-O4 4°; C1-C2-C5-C6 -66°; C7-C8-N9-H19 -157°", "energy_above_the_lowest_ev": 0.000}
{"conformer": "2", "shape": "C1-C2-C3-O4 -120°; C1-C2-C5-C6 155°; C7-C8-N9-H19 27°", "energy_above_the_lowest_ev": 0.041}
{"conformer": "3", "shape": "C1-C2-C3-O4 121°; C1-C2-C5-C6 113°; C7-C8-N9-H19 27°", "energy_above_the_lowest_ev": 0.087}
{"conformer": "4", "shape": "C1-C2-C3-O4 116°; C1-C2-C5-C6 -64°; C7-C8-N9-H19 157°", "energy_above_the_lowest_ev": 0.094}

C[C@@H](C=O)c1ccncc1

{"conformer": "1", "shape": "C1-C2-C3-O4 3°; C1-C2-C5-C6 114°", "energy_above_the_lowest_ev": 0.000}
{"conformer": "2", "shape": "C1-C2-C3-O4 -117°; C1-C2-C5-C6 -20°", "energy_above_the_lowest_ev": 0.038}

C[C@@H](N)C=O

{"conformer": "1", "shape": "C1-C2-N3-H10 174°; C1-C2-C4-O5 -122°", "energy_above_the_lowest_ev": 0.000}
{"conformer": "2", "shape": "C1-C2-N3-H10 48°; C1-C2-C4-O5 10°", "energy_above_the_lowest_ev": 0.044}
{"conformer": "3", "shape": "C1-C2-N3-H10 -48°; C1-C2-C4-O5 102°", "energy_above_the_lowest_ev": 0.044}

C[C@@H](S)C=O

{"conformer": "1", "shape": "C1-C2-S3-H10 61°; C1-C2-C4-O5 -9°", "energy_above_the_lowest_ev": 0.000}
{"conformer": "2", "shape": "C1-C2-S3-H10 -178°; C1-C2-C4-O5 130°", "energy_above_the_lowest_ev": 0.023}
{"conformer": "3", "shape": "C1-C2-S3-H10 49°; C1-C2-C4-O5 118°", "energy_above_the_lowest_ev": 0.060}
{"conformer": "4", "shape": "C1-C2-S3-H10 -171°; C1-C2-C4-O5 2°", "energy_above_the_lowest_ev": 0.062}
{"conformer": "5", "shape": "C1-C2-S3-H10 -80°; C1-C2-C4-O5 1°", "energy_above_the_lowest_ev": 0.095}